**Conformers (calculated, gas phase, atoms numbered as in the SMILES, hydrogens last, from a machine-learned potential, ±0.4 kJ/mol)**

C=C(C=O)CO/C=C/c1cccs1

{"conformer": "1", "shape": "C1-C2-C3-O4 178°; C1-C2-C5-O6 -5°; C2-C5-O6-C7 -81°; C5-O6-C7-C8 5°; C7-C8-C9-C10 176°", "relative_energy_kj_per_mol": 0.0}
{"conformer": "2", "shape": "C1-C2-C3-O4 -180°; C1-C2-C5-O6 0°; C2-C5-O6-C7 180°; C5-O6-C7-C8 0°; C7-C8-C9-C10 0°", "relative_energy_kj_per_mol": 1.5}
{"conformer": "3", "shape": "C1-C2-C3-O4 180°; C1-C2-C5-O6 -3°; C2-C5-O6-C7 -78°; C5-O6-C7-C8 169°; C7-C8-C9-C10 -180°", "relative_energy_kj_per_mol": 2.5}
{"conformer": "4", "shape": "C1-C2-C3-O4 -174°; C1-C2-C5-O6 -101°; C2-C5-O6-C7 -177°; C5-O6-C7-C8 0°; C7-C8-C9-C10 -172°", "relative_energy_kj_per_mol": 5.5}
{"conformer": "5", "shape": "C1-C2-C3-O4 -180°; C1-C2-C5-O6 0°; C2-C5-O6-C7 180°; C5-O6-C7-C8 178°; C7-C8-C9-C10 25°", "relative_energy_kj_per_mol": 8.1}

C=C(C=O)CO/C=C\c1cccs1

{"conformer": "1", "shape": "C1-C2-C3-O4 180°; C1-C2-C5-O6 0°; C2-C5-O6-C7 -175°; C5-O6-C7-C8 -172°; C7-C8-C9-C10 180°", "relative_energy_kj_per_mol": 0.0}
{"conformer": "2", "shape": "C1-C2-C3-O4 179°; C1-C2-C5-O6 -4°; C2-C5-O6-C7 -81°; C5-O6-C7-C8 156°; C7-C8-C9-C10 7°", "relative_energy_kj_per_mol": 2.4}
{"conformer": "3", "shape": "C1-C2-C3-O4 179°; C1-C2-C5-O6 4°; C2-C5-O6-C7 -168°; C5-O6-C7-C8 -170°; C7-C8-C9-C10 4°", "relative_energy_kj_per_mol": 5.8}
{"conformer": "4", "shape": "C1-C2-C3-O4 -178°; C1-C2-C5-O6 -84°; C2-C5-O6-C7 -75°; C5-O6-C7-C8 168°; C7-C8-C9-C10 4°", "relative_energy_kj_per_mol": 10.5}